## Computed conformers (gas phase, atoms numbered as in the SMILES, hydrogens last, ±0.1 kcal/mol)

### CC(=O)[C@H]1CCCO[C@H](N[C@H]2C[C@H](F)CCO2)C[C@H]1CCC(F)F

conformer	shape	energy above the lowest (kcal/mol)
1	C1-C2-C4-C5 50°; O8-C9-N10-C11 52°; C9-N10-C11-C12 80°; C18-C19-C20-C21 -173°; C19-C20-C21-C22 179°; N10 on C11 equatorial; F14 on C13 axial	0.00
2	C1-C2-C4-C5 50°; O8-C9-N10-C11 164°; C9-N10-C11-C12 116°; C18-C19-C20-C21 -171°; C19-C20-C21-C22 73°; N10 on C11 equatorial; F14 on C13 axial	2.45
3	C1-C2-C4-C5 149°; O8-C9-N10-C11 78°; C9-N10-C11-C12 174°; C18-C19-C20-C21 -77°; C19-C20-C21-C22 171°	3.03
4	C1-C2-C4-C5 120°; O8-C9-N10-C11 99°; C9-N10-C11-C12 175°; C18-C19-C20-C21 -172°; C19-C20-C21-C22 61°	4.28
5	C1-C2-C4-C5 52°; O8-C9-N10-C11 60°; C9-N10-C11-C12 159°; C18-C19-C20-C21 -175°; C19-C20-C21-C22 55°	5.39

### CC(=O)[C@H]1CCCO[C@H](N[C@H]2C[C@H](F)CCO2)C[C@@H]1CCC(F)F

conformer	shape	energy above the lowest (kcal/mol)
1	C1-C2-C4-C5 88°; O8-C9-N10-C11 180°; C9-N10-C11-C12 -174°; C18-C19-C20-C21 65°; C19-C20-C21-C22 73°; N10 on C11 equatorial; F14 on C13 axial	0.00
2	C1-C2-C4-C5 -102°; O8-C9-N10-C11 -178°; C9-N10-C11-C12 -174°; C18-C19-C20-C21 68°; C19-C20-C21-C22 -175°; N10 on C11 equatorial; F14 on C13 axial	1.74
3	C1-C2-C4-C5 -99°; O8-C9-N10-C11 -179°; C9-N10-C11-C12 -176°; C18-C19-C20-C21 172°; C19-C20-C21-C22 179°; N10 on C11 equatorial; F14 on C13 axial	3.10
4	C1-C2-C4-C5 88°; O8-C9-N10-C11 47°; C9-N10-C11-C12 154°; C18-C19-C20-C21 -49°; C19-C20-C21-C22 -59°; N10 on C11 equatorial; F14 on C13 axial	3.45
5	C1-C2-C4-C5 86°; O8-C9-N10-C11 90°; C9-N10-C11-C12 -62°; C18-C19-C20-C21 93°; C19-C20-C21-C22 -59°; N10 on C11 equatorial; F14 on C13 axial	4.54

### CC(=O)[C@H]1CCCO[C@H](N[C@@H]2C[C@H](F)CCO2)C[C@H]1CCC(F)F

conformer	shape	energy above the lowest (kcal/mol)
1	C1-C2-C4-C5 54°; O8-C9-N10-C11 157°; C9-N10-C11-C12 -170°; C18-C19-C20-C21 -170°; C19-C20-C21-C22 57°; N10 on C11 equatorial; F14 on C13 equatorial	0.00
2	C1-C2-C4-C5 168°; O8-C9-N10-C11 149°; C9-N10-C11-C12 -177°; C18-C19-C20-C21 -62°; C19-C20-C21-C22 -172°; N10 on C11 equatorial; F14 on C13 equatorial	0.40
3	C1-C2-C4-C5 54°; O8-C9-N10-C11 -36°; C9-N10-C11-C12 -153°; C18-C19-C20-C21 -156°; C19-C20-C21-C22 179°; N10 on C11 equatorial; F14 on C13 equatorial	1.11
4	C1-C2-C4-C5 51°; O8-C9-N10-C11 -34°; C9-N10-C11-C12 -154°; C18-C19-C20-C21 -170°; C19-C20-C21-C22 56°; N10 on C11 equatorial; F14 on C13 equatorial	1.41
5	C1-C2-C4-C5 165°; O8-C9-N10-C11 65°; C9-N10-C11-C12 179°; C18-C19-C20-C21 -167°; C19-C20-C21-C22 175°; N10 on C11 equatorial; F14 on C13 equatorial	1.44

### CC(=O)[C@H]1CCCO[C@H](N[C@@H]2C[C@H](F)CCO2)C[C@@H]1CCC(F)F

conformer	shape	energy above the lowest (kcal/mol)
1	C1-C2-C4-C5 62°; O8-C9-N10-C11 48°; C9-N10-C11-C12 43°; C18-C19-C20-C21 68°; C19-C20-C21-C22 -180°; N10 on C11 equatorial; F14 on C13 equatorial	0.00
2	C1-C2-C4-C5 89°; O8-C9-N10-C11 56°; C9-N10-C11-C12 -103°; C18-C19-C20-C21 67°; C19-C20-C21-C22 -178°; N10 on C11 equatorial; F14 on C13 equatorial	1.24
3	C1-C2-C4-C5 86°; O8-C9-N10-C11 -111°; C9-N10-C11-C12 -172°; C18-C19-C20-C21 175°; C19-C20-C21-C22 -173°; N10 on C11 equatorial; F14 on C13 equatorial	2.65
4	C1-C2-C4-C5 89°; O8-C9-N10-C11 75°; C9-N10-C11-C12 -172°; C18-C19-C20-C21 68°; C19-C20-C21-C22 -172°	3.47
5	C1-C2-C4-C5 68°; O8-C9-N10-C11 53°; C9-N10-C11-C12 -164°; C18-C19-C20-C21 -82°; C19-C20-C21-C22 63°; N10 on C11 equatorial; F14 on C13 equatorial	3.59

### C[S@](=O)CNC(=O)[C@H](N)C(F)(F)F

conformer	shape	energy above the lowest (kcal/mol)
1	C1-S2-C4-N5 68°; S2-C4-N5-C6 -103°; C4-N5-C6-O7 -9°; N5-C6-C8-N9 -18°; C6-C8-N9-H21 167°	0.00
2	C1-S2-C4-N5 63°; S2-C4-N5-C6 -108°; C4-N5-C6-O7 -4°; N5-C6-C8-N9 20°; C6-C8-N9-H21 71°	1.26
3	C1-S2-C4-N5 175°; S2-C4-N5-C6 96°; C4-N5-C6-O7 7°; N5-C6-C8-N9 -16°; C6-C8-N9-H21 -76°	2.03
4	C1-S2-C4-N5 68°; S2-C4-N5-C6 -108°; C4-N5-C6-O7 -3°; N5-C6-C8-N9 -165°; C6-C8-N9-H21 90°	2.13
5	C1-S2-C4-N5 171°; S2-C4-N5-C6 94°; C4-N5-C6-O7 7°; N5-C6-C8-N9 26°; C6-C8-N9-H21 -172°	2.26

### CN(C)[C@H]1CCC[C@H]2CC[C@@H](Cl)OCC[C@@H]21

conformer	shape	energy above the lowest (kcal/mol)
1	C1-N2-C4-C5 -56°; N2 on C4 equatorial; C9 on C8 equatorial; C15 on C16 equatorial	0.00
2	C1-N2-C4-C5 -52°; N2 on C4 equatorial; C9 on C8 equatorial; C15 on C16 equatorial	1.43
3	C1-N2-C4-C5 -53°; N2 on C4 equatorial; C9 on C8 equatorial; C15 on C16 equatorial	1.66
4	C1-N2-C4-C5 144°; N2 on C4 equatorial; C9 on C8 equatorial; C15 on C16 equatorial	3.40